# Calculated effects of one substituent (isolated molecules, 298.15 K, machine-learned potential, ±2 kJ/mol)

## Bond dissociation enthalpy

substituent	molecule	product	bond dissociation enthalpy (kJ/mol)
tert-butyl	CCc1ccc(C(C)(C)C)nn1	CCc1[c]cc(C(C)(C)C)nn1 + [H]	461
dimethylamino	CCc1ccc(N(C)C)nn1	CCc1[c]cc(N(C)C)nn1 + [H]	461
aminomethyl	CCc1ccc(CN)nn1	CCc1[c]cc(CN)nn1 + [H]	462
methyl	CCc1ccc(C)nn1	CCc1[c]cc(C)nn1 + [H]	462
amino	CCc1ccc(N)nn1	CCc1[c]cc(N)nn1 + [H]	463
ethynyl	C#Cc1ccc(CC)nn1	C#Cc1c[c]c(CC)nn1 + [H]	464
methylthio	CCc1ccc(SC)nn1	CCc1[c]cc(SC)nn1 + [H]	464
mercapto	CCc1ccc(S)nn1	CCc1[c]cc(S)nn1 + [H]	464
bromo	CCc1ccc(Br)nn1	CCc1[c]cc(Br)nn1 + [H]	465
acetyl	CCc1ccc(C(C)=O)nn1	CCc1[c]cc(C(C)=O)nn1 + [H]	465
chloro	CCc1ccc(Cl)nn1	CCc1[c]cc(Cl)nn1 + [H]	465
formyl	CCc1ccc(C=O)nn1	CCc1[c]cc(C=O)nn1 + [H]	466
acetoxy	CCc1ccc(OC(C)=O)nn1	CCc1[c]cc(OC(C)=O)nn1 + [H]	466
acetamido	CCc1ccc(NC(C)=O)nn1	CCc1[c]cc(NC(C)=O)nn1 + [H]	466
hydroxymethyl	CCc1ccc(CO)nn1	CCc1[c]cc(CO)nn1 + [H]	466
hydroxy	CCc1ccc(O)nn1	CCc1[c]cc(O)nn1 + [H]	466
carbamoyl	CCc1ccc(C(N)=O)nn1	CCc1[c]cc(C(N)=O)nn1 + [H]	466
cyano	CCc1ccc(C#N)nn1	CCc1[c]cc(C#N)nn1 + [H]	467
methylsulfonyl	CCc1ccc(S(C)(=O)=O)nn1	CCc1[c]cc(S(C)(=O)=O)nn1 + [H]	467
carboxy	CCc1ccc(C(=O)O)nn1	CCc1[c]cc(C(=O)O)nn1 + [H]	469

substituent	molecule	product	bond dissociation enthalpy (kJ/mol)
ethynyl	C#CCOCCC	C#C[CH2] + CCC[O]	302
isopropenyl	C=C(C)COCCC	[CH2]C(=C)C + CCC[O]	304
phenyl	CCCOCc1ccccc1	CCC[O] + [CH2]c1ccccc1	306
cyano	CCCOCC#N	CCC[O] + [CH2]C#N	316
formyl	CCCOCC=O	CCC[O] + [CH2]C=O	321
acetyl	CCCOCC(C)=O	CCC[O] + [CH2]C(C)=O	329
carboxy	CCCOCC(=O)O	CCC[O] + [CH2]C(=O)O	332
methylthio	CCCOCSC	CCC[O] + [CH2]SC	333
mercapto	CCCOCS	CCC[O] + [CH2]S	336
acetamido	CCCOCNC(C)=O	CCC[O] + [CH2]NC(C)=O	340
H	CCCOC	CCC[O] + [CH3]	350
amino	CCCOCN	CCC[O] + [CH2]N	350
trifluoromethyl	CCCOCC(F)(F)F	CCC[O] + [CH2]C(F)(F)F	357
methyl	CCCOCC	CCC[O] + [CH2]C	359
benzyl	CCCOCCc1ccccc1	CCC[O] + [CH2]Cc1ccccc1	363
nitro	CCCOC[N+](=O)[O-]	CCC[O] + [CH2][N+](=O)[O-]	365
bromo	CCCOCBr	CCC[O] + [CH2]Br	366
acetoxy	CCCOCOC(C)=O	CCC[O] + [CH2]OC(C)=O	370
hydroxy	CCCOCO	CCC[O] + [CH2]O	373
fluoro	CCCOCF	CCC[O] + [CH2]F	394

## Deprotonation enthalpy

substituent	molecule	product	deprotonation enthalpy (kJ/mol)
mercapto	O=C(S)CC(=O)c1ccccc1	O=C(S)[CH-]C(=O)c1ccccc1	1376
dimethylphosphino	CP(C)C(=O)CC(=O)c1ccccc1	CP(C)C(=O)[CH-]C(=O)c1ccccc1	1397
H	O=CCC(=O)c1ccccc1	O=C[CH-]C(=O)c1ccccc1	1398
methyl	CC(=O)CC(=O)c1ccccc1	CC(=O)[CH-]C(=O)c1ccccc1	1413
phenyl	O=C(CC(=O)c1ccccc1)c1ccccc1	O=C([CH-]C(=O)c1ccccc1)c1ccccc1	1417
methoxy	COC(=O)CC(=O)c1ccccc1	COC(=O)[CH-]C(=O)c1ccccc1	1432